Conformers, calculated (isolated molecules, atoms numbered as in the SMILES, hydrogens last, ±0.4 kJ/mol)

C1C[C@@H]2OCSC[C@H]2CN1

conformer: shape | ΔE (kJ/mol)
- 1: O4 on C3 equatorial; C7 on C8 equatorial; C2 on C3 equatorial; C9 on C8 equatorial | 0.0
- 2: O4 on C3 equatorial; C7 on C8 equatorial; C2 on C3 equatorial; C9 on C8 equatorial | 1.1
- 3: differs in other angles | 26.1
- 4: differs in other angles | 27.7

C=C[C@@H](OC/C=C/N)C(F)F

- 1: C1-C2-C3-O4 126°; C2-C3-O4-C5 -67°; C3-O4-C5-C6 -65°; O4-C5-C6-C7 115°; C6-C7-N8-H20 -19° | 0.0
- 2: C1-C2-C3-O4 -7°; C2-C3-O4-C5 -87°; C3-O4-C5-C6 176°; O4-C5-C6-C7 -114°; C6-C7-N8-H20 18° | 3.3
- 3: C1-C2-C3-O4 -9°; C2-C3-O4-C5 -83°; C3-O4-C5-C6 -70°; O4-C5-C6-C7 113°; C6-C7-N8-H20 -18° | 3.5
- 4: C1-C2-C3-O4 2°; C2-C3-O4-C5 -144°; C3-O4-C5-C6 171°; O4-C5-C6-C7 114°; C6-C7-N8-H20 151° | 3.7
- 5: C1-C2-C3-O4 -7°; C2-C3-O4-C5 -88°; C3-O4-C5-C6 171°; O4-C5-C6-C7 109°; C6-C7-N8-H20 -18° | 4.6

C=C[C@@H](OC/C=C\N)C(F)F

- 1: C1-C2-C3-O4 -12°; C2-C3-O4-C5 -80°; C3-O4-C5-C6 -64°; O4-C5-C6-C7 -52°; C6-C7-N8-H20 27°; hydrogen bond N8-H···O4 2.24 Å | 0.0
- 2: C1-C2-C3-O4 -9°; C2-C3-O4-C5 -86°; C3-O4-C5-C6 -175°; O4-C5-C6-C7 58°; C6-C7-N8-H20 -29°; hydrogen bond N8-H···O4 2.26 Å | 2.9
- 3: C1-C2-C3-O4 3°; C2-C3-O4-C5 -148°; C3-O4-C5-C6 60°; O4-C5-C6-C7 -101°; C6-C7-N8-H20 -153° | 4.4
- 4: C1-C2-C3-O4 129°; C2-C3-O4-C5 -66°; C3-O4-C5-C6 -180°; O4-C5-C6-C7 -51°; C6-C7-N8-H20 161°; hydrogen bond N8-H···O4 2.17 Å | 7.3
- 5: C1-C2-C3-O4 125°; C2-C3-O4-C5 -149°; C3-O4-C5-C6 65°; O4-C5-C6-C7 47°; C6-C7-N8-H20 -24°; hydrogen bond N8-H···O4 2.17 Å | 9.9

Nc1ccc([C@@H](CC=O)CCO)cc1

- 1: H15-N1-C2-C3 155°; C4-C5-C6-C7 123°; C5-C6-C7-C8 -149°; C6-C7-C8-O9 4°; C5-C6-C10-C11 174°; hydrogen bond O12-H···O9 1.99 Å | 0.0
- 2: H15-N1-C2-C3 -28°; C4-C5-C6-C7 127°; C5-C6-C7-C8 -57°; C6-C7-C8-O9 136°; C5-C6-C10-C11 59° | 5.2
- 3: H15-N1-C2-C3 -156°; C4-C5-C6-C7 125°; C5-C6-C7-C8 -170°; C6-C7-C8-O9 -126°; C5-C6-C10-C11 60° | 6.2
- 4: H15-N1-C2-C3 27°; C4-C5-C6-C7 -59°; C5-C6-C7-C8 -156°; C6-C7-C8-O9 23°; C5-C6-C10-C11 177° | 6.6
- 5: H15-N1-C2-C3 -27°; C4-C5-C6-C7 130°; C5-C6-C7-C8 -56°; C6-C7-C8-O9 137°; C5-C6-C10-C11 61° | 7.6

C#CCNC(=O)NF

- 1: C2-C3-N4-C5 114°; C3-N4-C5-O6 5°; N4-C5-N7-F8 26° | 0.0
- 2: C2-C3-N4-C5 174°; C3-N4-C5-O6 -8°; N4-C5-N7-F8 173° | 20.6
- 3: C2-C3-N4-C5 94°; C3-N4-C5-O6 12°; N4-C5-N7-F8 -170° | 21.0
- 4: C2-C3-N4-C5 67°; C3-N4-C5-O6 -177°; N4-C5-N7-F8 -176° | 24.0
- 5: C2-C3-N4-C5 -169°; C3-N4-C5-O6 159°; N4-C5-N7-F8 -170° | 32.3

CN(/C=C\CC(=O)O)CC(=O)O

- 1: C1-N2-C3-C4 160°; C3-C4-C5-C6 -147°; C4-C5-C6-O7 -6°; C5-C6-O8-H20 179°; C1-N2-C9-C10 69° | 0.0
- 2: C1-N2-C3-C4 -9°; C3-C4-C5-C6 -109°; C4-C5-C6-O7 -124°; C5-C6-O8-H20 -3°; C1-N2-C9-C10 73°; hydrogen bond O8-H···O11 1.96 Å | 0.9
- 3: C1-N2-C3-C4 166°; C3-C4-C5-C6 108°; C4-C5-C6-O7 -92°; C5-C6-O8-H20 -176°; C1-N2-C9-C10 78°; hydrogen bond O12-H···O7 1.90 Å | 3.1
- 4: C1-N2-C3-C4 70°; C3-C4-C5-C6 35°; C4-C5-C6-O7 -129°; C5-C6-O8-H20 174°; C1-N2-C9-C10 -158° | 3.3
- 5: C1-N2-C3-C4 25°; C3-C4-C5-C6 -102°; C4-C5-C6-O7 109°; C5-C6-O8-H20 177°; C1-N2-C9-C10 70° | 4.8